**Calculated geometry and vibrations (isolated molecules, Å, at the energy minimum)**

C[C@H](F)CCC#N, C5H8FN:

15
C[C@H](F)CCC#N
H -1.820 1.267 -0.163
H -0.851 -0.495 1.335
C -1.695 0.238 -0.496
C -0.564 -0.432 0.285
H 1.577 -0.428 2.008
C -1.423 0.245 -1.934
N -1.171 0.227 -3.062
H 1.021 0.462 -0.862
H -0.409 -1.447 -0.082
H -2.636 -0.283 -0.330
C 0.740 0.328 0.184
H 2.094 -1.290 0.549
C 1.862 -0.310 0.964
F 0.520 1.612 0.695
H 2.755 0.309 0.911

Harmonic vibrations (cm^-1): 57, 96, 192, 229, 250, 351, 368, 453, 472, 590, 787, 836, 911, 950, 976, 1048, 1117, 1143, 1172, 1226, 1276, 1352, 1363, 1390, 1418, 1435, 1479, 1483, 1495, 1508, 2297, 3050, 3055, 3063, 3077, 3109, 3127, 3132, 3142
Zero-point energy: 325.8 kJ/mol
Entropy at 298.15 K (vibrations below 60 cm^-1 counted as 60): 363.6 J/(mol K)
Rotational constants (GHz): 4.777, 1.448, 1.423

C[C@H](F)CCC=O, C5H9FO:

16
C[C@H](F)CCC=O
F -1.538 1.033 0.560
C 2.161 0.721 0.568
H -0.340 -0.365 1.347
C 1.141 1.059 -0.481
C 0.122 -0.040 -0.728
C -0.866 -0.190 0.409
H -2.603 -1.306 0.988
H 2.885 1.522 0.799
H 1.699 1.296 -1.392
H -2.439 -1.063 -0.757
H -0.437 0.174 -1.640
C -1.895 -1.264 0.165
H 0.651 1.990 -0.186
O 2.232 -0.343 1.135
H 0.633 -0.993 -0.863
H -1.405 -2.233 0.078

Harmonic vibrations (cm^-1): 56, 107, 144, 227, 229, 272, 364, 447, 478, 658, 727, 837, 869, 923, 938, 1017, 1050, 1130, 1146, 1175, 1226, 1280, 1350, 1381, 1397, 1413, 1420, 1437, 1456, 1472, 1495, 1507, 1779, 2933, 3035, 3049, 3053, 3075, 3087, 3107, 3132, 3141
Zero-point energy: 353.0 kJ/mol
Entropy at 298.15 K (vibrations below 60 cm^-1 counted as 60): 368.3 J/(mol K)
Rotational constants (GHz): 4.470, 1.566, 1.429

C[C@H](F)CCCl, C4H8ClF:

14
C[C@H](F)CCCl
C -0.621 -0.106 -0.392
C 0.630 0.204 0.399
H 0.447 1.105 0.991
H -1.963 0.755 -1.822
H 0.200 -1.216 1.967
H -0.506 -1.048 -0.928
H 1.869 -0.616 1.968
H 1.447 0.418 -0.291
H -0.260 1.144 -2.092
F -1.661 -0.306 0.525
H -1.151 1.936 -0.782
C 1.032 -0.909 1.343
C -1.025 1.003 -1.330
Cl 1.562 -2.364 0.444

Harmonic vibrations (cm^-1): 61, 122, 217, 231, 300, 396, 464, 516, 692, 785, 898, 922, 969, 1043, 1105, 1138, 1168, 1201, 1270, 1330, 1353, 1388, 1417, 1434, 1466, 1494, 1495, 1508, 3040, 3049, 3077, 3096, 3106, 3131, 3140, 3167
Zero-point energy: 306.2 kJ/mol
Entropy at 298.15 K (vibrations below 60 cm^-1 counted as 60): 353.0 J/(mol K)
Rotational constants (GHz): 5.389, 1.390, 1.345